Computed geometry and vibrations of O=C(Nc1cccnc1)Nc1cnoc1, C9H8N4O2 (gas phase, Å, at the energy minimum)

23
O=C(Nc1cccnc1)Nc1cnoc1
C -1.59 -1.56 3.41
H -0.10 2.33 -2.37
N 0.32 1.63 -1.78
C -0.50 1.31 -0.70
N 2.34 -0.91 -3.38
C -2.24 -0.42 2.95
O 3.29 -0.07 -2.79
H 0.28 -0.86 -3.44
H -3.11 -0.05 3.47
C 1.32 0.79 -2.30
H 0.81 -0.19 -0.25
N -0.51 -2.07 2.81
C 2.66 0.92 -2.16
C -0.06 -1.44 1.73
C 1.18 -0.39 -3.09
O -1.49 1.96 -0.46
H -2.25 1.12 1.44
C -1.77 0.24 1.82
H 3.28 1.64 -1.65
C -0.65 -0.29 1.19
H 0.81 -1.87 1.25
H -1.95 -2.09 4.28
N -0.05 0.26 0.05

Vibrational wavenumbers, cm⁻¹: 22, 28, 51, 65, 82, 170, 239, 279, 338, 385, 413, 422, 448, 503, 511, 525, 617, 630, 659, 721, 729, 758, 811, 820, 868, 872, 892, 910, 916, 920, 962, 1006, 1008, 1038, 1047, 1071, 1140, 1156, 1201, 1214, 1254, 1292, 1317, 1320, 1368, 1372, 1444, 1449, 1494, 1521, 1578, 1633, 1641, 1661, 1778, 3135, 3184, 3207, 3251, 3255, 3275, 3618, 3629
Zero-point energy: 107.4 kcal/mol
Entropy at 298.15 K (vibrations below 60 cm^-1 counted as 60): 470.2 J/(mol K)
Rotational constants (GHz): 1.299, 0.318, 0.270